Enthalpies of isomers, calculated (gas phase, 298.15 K)

**C7H10O2 (±0.008 eV)**

isomer: ΔH relative to the lowest isomer listed (eV)
C=CC/C=C/C(=O)OC: 0.000
C=CC/C=C\C(=O)OC: 0.070

**C13H16N2O2 (±0.012 eV)**

O/N=C/c1ccccc1CN[C@]12CCC[C@H]1O2: 0.000
O/N=C\c1ccccc1CN[C@]12CCC[C@H]1O2: 0.096

**C10H19NO (±0.02 eV)**

OCC[C@]12CCC[C@H]1CNCC2: 0.000
C1CCN[C@H]2OCCC[C@@H]2CC1: 0.146
C1CCC[C@H]2OCNC[C@@H]2CC1: 0.301
C1CC[C@H]2CCCNC[C@@H]2OC1: 0.434
C1CNCC[C@H]2COCC[C@@H]2C1: 0.497
C1CNC[C@H]2CCOCC[C@@H]2C1: 0.516
CC(C)[C@]12NC[C@H]1CCCCO2: 0.731
ON[C@H]1CC[C@@H]2CCCCC[C@@H]21: 1.124

**C8H11NO2 (±0.009 eV)**

CC#CCC(=O)/N=C/CCO: 0.000
CC#CCC(=O)/N=C\CCO: 0.108

**C7H12O5S (±0.01 eV)**

CC(=O)O[C@H](O)CC(=O)C[S@@](C)=O: 0.000
CC(=O)O[C@H](O)CC(=O)C[S@](C)=O: 0.007

**C8H19N3O (±0.02 eV)**

CCN(C)[C@]1(OC)CCNCN1: 0.000
CO[C@@H]1[C@@H](N(C)C)CCN[C@H]1N: 0.133
CN(CO)C1(NN)CCCCC1: 0.386
CC(C)NN[C@H]1CCCN1CO: 0.402

**C5H7ClO3 (±0.008 eV)**

CO/C=C/C(=O)OCCl: 0.000
CO/C=C\C(=O)OCCl: 0.176

**C5H10O4S (±0.009 eV)**

C[S@](=O)C[C@@H](O)CC(=O)O: 0.000
C[S@](=O)C[C@H](O)CC(=O)O: 0.007